Tautomeric equilibria (computed, gas phase, 298.15 K, ±4 kJ/mol)

tautomer A: tautomer B | ΔH (A to B) (kJ/mol) | ΔG (A to B) (kJ/mol)
OC(=Nc1ccc2c(c1)CCSCC2)c1cncnc1: O=C(Nc1ccc2c(c1)CCSCC2)c1cncnc1 | -39.3 | -39.3
OC(=Nc1ccc2c(c1)OCCC2)c1nccc2ncncc12: O=C(Nc1ccc2c(c1)OCCC2)c1nccc2ncncc12 | -49.2 | -50.4
OB(O)n1cnc2cc(N=C(O)C3(Br)CC3)ccc21: O=C(Nc1ccc2c(c1)ncn2B(O)O)C1(Br)CC1 | -62.5 | -62.2
OC(=Nc1ccc2ccccc2c1)c1cc2cnnnc2cn1: O=C(Nc1ccc2ccccc2c1)c1cc2cnnnc2cn1 | -54.1 | -54.5
O=C(N=c1ccc2ccccc2[nH]1)c1scnc1F: O=C(Nc1ccc2ccccc2n1)c1scnc1F | -15.0 | -16.4
OC(=Nc1ccc2ccccc2n1)c1scnc1F: O=C(Nc1ccc2ccccc2n1)c1scnc1F | -25.1 | -26.7
OC(=NC1CCCCN1)Nc1ccc2ccncc2c1: O=C(Nc1ccc2ccncc2c1)NC1CCCCN1 | -49.9 | -51.1
OC(=Nc1ccc2ccncc2c1)NC1CCCCN1: O=C(Nc1ccc2ccncc2c1)NC1CCCCN1 | -57.6 | -56.8
OC(=Nc1ccc2oc(OC3CCOCN3)nc2c1)c1ccsc1: O=C(Nc1ccc2oc(OC3CCOCN3)nc2c1)c1ccsc1 | -30.7 | -31.9
OB(O)c1cccc(N=C(O)NC23CCCSC2CCC3)c1: O=C(Nc1cccc(B(O)O)c1)NC12CCCSC1CCC2 | -62.3 | -60.6
OB(O)c1cccc(NC(O)=NC23CCCSC2CCC3)c1: O=C(Nc1cccc(B(O)O)c1)NC12CCCSC1CCC2 | -102.3 | -99.1